Tautomers (computed, gas phase, 298.15 K, ±0.5 kcal/mol)

tautomer A	tautomer B	ΔH (A to B) (kcal/mol)	ΔG (A to B) (kcal/mol)	B at equilibrium (%)
COc1cscc1C(C)=O	C=C(O)c1cscc1OC	11.5	11.9	<1